Calculated conformers (isolated molecules, atoms numbered as in the SMILES, hydrogens last, ±0.1 kcal/mol):

**FC[C@H]1N[C@@H]1C(F)(F)F**

conformer	shape	relative energy (kcal/mol)
1	F1-C2-C3-N4 -39°; N4-C5-C6-F7 79°	0.00
2	F1-C2-C3-N4 77°; N4-C5-C6-F7 -160°	1.20
3	F1-C2-C3-N4 -157°; N4-C5-C6-F7 -41°	1.86

**CO[C@H]1CCCC[C@H](CN)CC1**

conformer	shape	relative energy (kcal/mol)
1	C1-O2-C3-C4 157°; C7-C8-C9-N10 65°; C8-C9-N10-H28 -61°	0.00
2	C1-O2-C3-C4 67°; C7-C8-C9-N10 178°; C8-C9-N10-H28 -56°	0.06
3	C1-O2-C3-C4 67°; C7-C8-C9-N10 176°; C8-C9-N10-H28 69°	0.26
4	C1-O2-C3-C4 157°; C7-C8-C9-N10 -62°; C8-C9-N10-H28 169°	0.34
5	C1-O2-C3-C4 67°; C7-C8-C9-N10 -59°; C8-C9-N10-H28 73°	0.66